Proton affinities, calculated (gas phase, 298.15 K, ±0.02 eV)

O=C(O)C1NC1S

ion formed: atom, proton affinity (eV)
- O=C(O)C1[NH2+]C1S: N, 9.094
- OC(=[OH+])C1NC1S: O, 8.528
- O=C(O)C1NC1[SH2+]: S, 7.940

O=C(O)CC1NC1c1cccs1

- O=C(O)CC1[NH2+]C1c1cccs1: N, 9.831